## Reaction thermochemistry (computed, isolated molecules, 298.15 K, from a machine-learned potential, ±4 kJ/mol)

reaction: ΔH (kJ/mol); Gibbs energy of reaction (kJ/mol)
- CC(=O)Oc1ccc2ccc(C)nc2c1 + fluoroform (FC(F)F) → CC(=O)Oc1ccc2ccc(C(F)(F)F)nc2c1 + methane (C): -6; 4